A distorted molecule, computed positions (Å), displacements from the relaxed shape (Å), forces (kcal/mol/Å, ±0.2) and work on the way back, half of force times distance (kcal/mol). Atoms in the order of the SMILES, hydrogens last

## C=C[C@@H](OC/C=C\c1ccc(Cl)cc1)[C@@H]1CO1

atom x y z dx dy dz Fx Fy Fz work
C1 2.518 -1.203 -3.139 -0.008 0.013 -0.009 -15.8 -6.7 20.6 0.1
C2 2.694 -0.053 -2.478 0.003 0.013 0.004 7.7 -21.9 -22.2 0.2
C3 1.950 0.287 -1.249 0.020 -0.028 -0.009 -5.7 25.7 12.0 0.5
O4 0.900 -0.590 -0.940 0.007 0.000 0.000 -2.0 -3.3 1.4 0.0
C5 -0.332 -0.198 -1.525 0.009 0.033 0.035 -4.8 -43.0 -38.7 1.4
C6 -1.391 -1.241 -1.255 -0.021 0.026 -0.009 7.0 -28.6 -8.0 0.4
C7 -2.227 -1.256 -0.198 -0.017 -0.022 0.005 36.2 28.4 -18.9 0.7
C8 -2.240 -0.247 0.851 0.028 -0.020 -0.016 -27.4 17.7 32.5 0.8
C9 -1.130 0.404 1.401 -0.004 -0.004 0.032 23.3 -25.3 -34.5 0.5
C10 -1.187 1.337 2.388 0.037 -0.016 0.007 -35.0 27.4 28.9 0.8
C11 -2.466 1.680 2.924 0.006 0.015 0.020 43.5 -30.2 -29.5 0.4
Cl12 -2.593 2.810 4.140 0.007 -0.035 -0.024 -2.8 26.8 27.5 0.8
C13 -3.570 1.012 2.458 0.050 -0.023 0.017 -46.9 29.6 27.2 1.3
C14 -3.465 0.103 1.452 0.043 0.015 0.019 1.7 -27.5 -25.8 0.4
C15 2.888 0.356 -0.060 0.024 -0.032 -0.006 -11.7 10.4 -25.0 0.2
C16 2.833 -0.617 0.995 0.001 -0.010 -0.016 10.2 -28.6 28.4 0.1
O17 2.283 0.692 1.162 0.021 -0.008 -0.036 -8.6 3.9 13.3 0.3
H18 3.077 -1.425 -4.020 -0.023 0.018 -0.005 5.2 -2.8 -8.9 0.1
H19 1.806 -1.969 -2.756 -0.004 -0.022 0.026 13.6 17.3 -9.4 0.3
H20 3.434 0.659 -2.845 0.021 -0.003 -0.011 -5.2 -0.2 3.7 0.1
H21 1.541 1.315 -1.394 0.033 -0.005 -0.017 2.8 -8.6 5.4 0.0
H22 -0.213 -0.150 -2.639 -0.015 0.010 0.002 0.2 4.5 18.3 0.0
H23 -0.661 0.731 -1.161 -0.004 -0.018 0.027 -5.1 32.7 12.7 0.1
H24 -1.430 -2.120 -1.959 0.020 -0.023 -0.022 -0.3 26.1 16.2 0.5
H25 -2.956 -2.006 -0.160 -0.001 0.014 -0.024 -22.3 -22.6 4.2 0.2
H26 -0.165 0.137 0.996 -0.019 -0.011 0.001 5.1 1.4 3.5 0.1
H27 -0.311 1.840 2.773 0.024 0.006 0.007 0.9 -3.8 -2.7 0.0
H28 -4.583 1.283 2.881 -0.002 0.000 0.012 30.5 -10.3 -12.3 0.1
H29 -4.378 -0.360 1.119 0.021 0.048 0.047 -3.3 -4.8 -4.3 0.3
H30 3.780 0.917 -0.263 -0.013 0.001 -0.018 12.1 -0.4 -1.1 0.1
H31 2.089 -1.435 0.975 -0.019 -0.029 0.025 12.3 14.5 -3.2 0.4
H32 3.741 -0.804 1.604 0.012 -0.011 0.015 -15.5 2.2 -11.1 0.2

Sum of the work: 11.1 kcal/mol. Energy above the relaxed shape: 11.2 kcal/mol